Calculated positions (Å), a molecule relaxed and distorted. Atoms in the order of the SMILES, hydrogens last

# C=C(C)CC(=S)P(C)C

0.345 eV higher:
atom	x (Å)	y (Å)	z (Å)
C1	0.249	2.437	-0.987
C2	-0.003	1.197	-1.411
C3	-1.202	0.855	-2.241
C4	0.941	0.058	-1.106
C5	0.322	-1.005	-0.450
S6	0.225	-2.590	-1.047
P7	-0.631	-0.686	1.135
C8	-0.612	-2.276	2.034
C9	0.649	0.252	2.065
H10	-0.415	3.256	-1.229
H11	1.126	2.665	-0.396
H12	-1.853	0.157	-1.712
H13	-0.897	0.366	-3.168
H14	-1.776	1.746	-2.486
H15	1.762	0.424	-0.484
H16	1.363	-0.331	-2.034
H17	-1.274	-2.982	1.539
H18	-0.982	-2.096	3.043
H19	0.389	-2.705	2.078
H20	1.600	-0.279	2.106
H21	0.791	1.232	1.615
H22	0.281	0.398	3.079

Relaxed:
atom	x (Å)	y (Å)	z (Å)
C1	0.249	2.437	-0.987
C2	-0.003	1.197	-1.411
C3	-1.202	0.855	-2.241
C4	0.941	0.058	-1.106
C5	0.268	-1.097	-0.393
S6	0.225	-2.590	-1.047
P7	-0.631	-0.686	1.135
C8	-0.612	-2.276	2.034
C9	0.649	0.252	2.065
H10	-0.415	3.256	-1.229
H11	1.126	2.665	-0.396
H12	-1.853	0.157	-1.712
H13	-0.897	0.366	-3.168
H14	-1.776	1.746	-2.486
H15	1.762	0.424	-0.484
H16	1.363	-0.331	-2.034
H17	-1.274	-2.982	1.539
H18	-0.982	-2.096	3.043
H19	0.389	-2.705	2.078
H20	1.600	-0.279	2.106
H21	0.791	1.232	1.615
H22	0.281	0.398	3.079